Isomers (calculated, isolated molecules, 298.15 K):

C12H16O (±0.2 kcal/mol)

{"isomer": "CC(C)C/C(O)=C/c1ccccc1", "relative_enthalpy_kcal_per_mol": 0.0}
{"isomer": "CC(C)C/C(O)=C\\c1ccccc1", "relative_enthalpy_kcal_per_mol": 2.3}

C18H28N4O2 (±0.3 kcal/mol)

{"isomer": "C[C@]1(/N=C/[C@H]2C[C@H](NN)Cc3cc[nH]c32)OCO[C@@H]2CCC[C@@]21C", "relative_enthalpy_kcal_per_mol": 0.0}
{"isomer": "C[C@]1(/N=C/[C@H]2C[C@@H](NN)Cc3cc[nH]c32)OCO[C@H]2CCC[C@@]21C", "relative_enthalpy_kcal_per_mol": 3.1}
{"isomer": "C[C@@]1(/N=C/[C@H]2C[C@H](NN)Cc3cc[nH]c32)OCO[C@H]2CCC[C@@]21C", "relative_enthalpy_kcal_per_mol": 3.3}
{"isomer": "C[C@]1(/N=C\\[C@@H]2C[C@@H](NN)Cc3cc[nH]c32)OCO[C@@H]2CCC[C@@]21C", "relative_enthalpy_kcal_per_mol": 4.1}

C7H8O2 (±0.4 kcal/mol)

{"isomer": "C=C(/C=C/C=O)C(C)=O", "relative_enthalpy_kcal_per_mol": 0.0}
{"isomer": "C#CC[C@H]1O[C@@H]1C(C)=O", "relative_enthalpy_kcal_per_mol": 38.8}

C6H8N4O2 (±0.2 kcal/mol)

{"isomer": "O=CC[C@H](/C=N\\O)c1nc[nH]n1", "relative_enthalpy_kcal_per_mol": 0.0}
{"isomer": "O=CC[C@H](/C=N/O)c1nc[nH]n1", "relative_enthalpy_kcal_per_mol": 0.3}

C8H8OS (±0.2 kcal/mol)

{"isomer": "C/C(=C\\C=O)c1cccs1", "relative_enthalpy_kcal_per_mol": 0.0}
{"isomer": "C/C(=C/C=O)c1cccs1", "relative_enthalpy_kcal_per_mol": 1.0}

C15H18N2O4S (±0.9 kcal/mol)

{"isomer": "O=S(=O)(Nc1nccc2ccc(O)c(O)c12)C1CCCCC1", "relative_enthalpy_kcal_per_mol": 0.0}
{"isomer": "CC(C)(C)c1cc[nH]c1S(=O)(=O)Nc1cccc(C(=O)O)c1", "relative_enthalpy_kcal_per_mol": 1.4}
{"isomer": "CC(=O)c1nc2c(CCO)c(S(N)(=O)=O)c(C)cc2cc1C", "relative_enthalpy_kcal_per_mol": 8.2}
{"isomer": "CSc1cc(OC(=O)[C@H]2CC[C@@H](C)[C@@H]2C(C)=O)c(C=O)nn1", "relative_enthalpy_kcal_per_mol": 34.8}
{"isomer": "O=C(Oc1cc(S)ncc1CC(=O)[C@H]1CO1)[C@@H]1CCCNC1", "relative_enthalpy_kcal_per_mol": 41.2}
{"isomer": "CS[C@]12CCC[C@@]1(C(=O)Oc1ccccc1[N+](=O)[O-])CCN2", "relative_enthalpy_kcal_per_mol": 73.6}
{"isomer": "O/N=C/[C@]1(O)C[C@H](C#C[C@H]2CCSCc3ocnc3C2)CO1", "relative_enthalpy_kcal_per_mol": 99.4}